## Bond lengths and angles (calculated, gas phase, atoms numbered as in the SMILES, hydrogens last)

### c1cc([C@@H]2CC[C@H]([C@H]3CO3)CC2)ccn1

| bond | length (Å) |
| --- | --- |
| C1:C2 | 1.388 |
| C2:C3 | 1.395 |
| C3-C4 | 1.505 |
| C4-C5 | 1.532 |
| C5-C6 | 1.526 |
| C6-C7 | 1.531 |
| C7-C8 | 1.505 |
| C8-C9 | 1.461 |
| C9-O10 | 1.432 |
| C7-C11 | 1.531 |
| C11-C12 | 1.526 |
| C3:C13 | 1.391 |
| C13:C14 | 1.390 |
| C14:N15 | 1.334 |
| N15:C1 | 1.337 |
| C12-C4 | 1.531 |
| O10-C8 | 1.431 |

| angle | value (degrees) |
| --- | --- |
| C2-C1-N15 | 124.0 |
| C1-C2-C3 | 119.5 |
| C2-C3-C4 | 121.9 |
| C2-C3-C13 | 116.7 |
| C4-C3-C13 | 121.5 |
| C3-C4-C5 | 111.4 |
| C3-C4-C12 | 112.1 |
| C5-C4-C12 | 110.3 |
| C4-C5-C6 | 111.3 |
| C5-C6-C7 | 112.7 |
| C6-C7-C8 | 111.5 |
| C6-C7-C11 | 110.6 |
| C8-C7-C11 | 111.3 |
| C7-C8-C9 | 121.2 |

### c1ccc(O[C@@H]2CC[C@@H](C3CCC3)CC2)cc1

| bond | length (Å) |
| --- | --- |
| C1:C2 | 1.386 |
| C2:C3 | 1.394 |
| C3:C4 | 1.393 |
| C4-O5 | 1.360 |
| O5-C6 | 1.426 |
| C6-C7 | 1.520 |
| C7-C8 | 1.527 |
| C8-C9 | 1.528 |
| C9-C10 | 1.521 |
| C10-C11 | 1.546 |
| C11-C12 | 1.544 |
| C12-C13 | 1.545 |
| C9-C14 | 1.529 |
| C14-C15 | 1.525 |
| C4:C16 | 1.397 |
| C16:C17 | 1.385 |
| C17:C1 | 1.394 |
| C15-C6 | 1.515 |
| C13-C10 | 1.549 |

| angle | value (degrees) |
| --- | --- |
| C2-C1-C17 | 119.1 |
| C1-C2-C3 | 121.1 |
| C2-C3-C4 | 119.5 |
| C3-C4-O5 | 125.1 |
| C3-C4-C16 | 119.7 |
| O5-C4-C16 | 115.2 |
| C4-O5-C6 | 119.0 |
| O5-C6-C7 | 111.5 |
| O5-C6-C15 | 106.7 |
| C7-C6-C15 | 110.6 |
| C6-C7-C8 | 110.7 |
| C7-C8-C9 | 111.3 |
| C8-C9-C10 | 114.3 |
| C8-C9-C14 | 109.7 |

### c1ccc(O[C@@H]2CC[C@H](c3cccs3)CC2)cc1

| bond | length (Å) |
| --- | --- |
| C1:C2 | 1.394 |
| C2:C3 | 1.385 |
| C3:C4 | 1.396 |
| C4-O5 | 1.361 |
| O5-C6 | 1.430 |
| C6-C7 | 1.519 |
| C7-C8 | 1.524 |
| C8-C9 | 1.531 |
| C9-C10 | 1.498 |
| C10:C11 | 1.368 |
| C11:C12 | 1.423 |
| C12:C13 | 1.364 |
| C13:S14 | 1.714 |
| C9-C15 | 1.532 |
| C15-C16 | 1.525 |
| C4:C17 | 1.393 |
| C17:C18 | 1.395 |
| C18:C1 | 1.386 |
| C16-C6 | 1.524 |
| S14:C10 | 1.725 |

| angle | value (degrees) |
| --- | --- |
| C2-C1-C18 | 119.1 |
| C1-C2-C3 | 120.5 |
| C2-C3-C4 | 120.2 |
| C3-C4-O5 | 115.3 |
| C3-C4-C17 | 119.7 |
| O5-C4-C17 | 125.0 |
| C4-O5-C6 | 119.0 |
| O5-C6-C7 | 105.8 |
| O5-C6-C16 | 110.8 |
| C7-C6-C16 | 111.1 |
| C6-C7-C8 | 112.0 |
| C7-C8-C9 | 111.2 |
| C8-C9-C10 | 112.4 |
| C8-C9-C15 | 109.9 |

### c1coc([C@@H]2CC[C@@H](C3CC3)CC2)c1

| bond | length (Å) |
| --- | --- |
| C1:C2 | 1.353 |
| C2:O3 | 1.362 |
| O3:C4 | 1.366 |
| C4-C5 | 1.486 |
| C5-C6 | 1.532 |
| C6-C7 | 1.524 |
| C7-C8 | 1.526 |
| C8-C9 | 1.505 |
| C9-C10 | 1.500 |
| C10-C11 | 1.507 |
| C8-C12 | 1.527 |
| C12-C13 | 1.524 |
| C4:C14 | 1.357 |
| C14:C1 | 1.434 |
| C13-C5 | 1.532 |
| C11-C9 | 1.500 |

| angle | value (degrees) |
| --- | --- |
| C2-C1-C14 | 105.9 |
| C1-C2-O3 | 110.6 |
| C2-O3-C4 | 107.1 |
| O3-C4-C5 | 116.8 |
| O3-C4-C14 | 109.8 |
| C5-C4-C14 | 133.4 |
| C4-C5-C6 | 111.7 |
| C4-C5-C13 | 111.9 |
| C6-C5-C13 | 110.1 |
| C5-C6-C7 | 111.3 |
| C6-C7-C8 | 111.9 |
| C7-C8-C9 | 111.4 |
| C7-C8-C12 | 110.1 |
| C9-C8-C12 | 111.4 |

### C#C[C@H]1CCCO1

| bond | length (Å) |
| --- | --- |
| C1#C2 | 1.206 |
| C2-C3 | 1.473 |
| C3-C4 | 1.528 |
| C4-C5 | 1.535 |
| C5-C6 | 1.541 |
| C6-O7 | 1.429 |
| O7-C3 | 1.418 |

| angle | value (degrees) |
| --- | --- |
| C1-C2-C3 | 178.6 |
| C2-C3-C4 | 111.8 |
| C2-C3-O7 | 111.5 |
| C4-C3-O7 | 103.6 |
| C3-C4-C5 | 102.1 |
| C4-C5-C6 | 103.7 |
| C5-C6-O7 | 106.6 |
| C6-O7-C3 | 106.7 |

### C1CC([C@H]2CCCO2)C1

| bond | length (Å) |
| --- | --- |
| C1-C2 | 1.544 |
| C2-C3 | 1.545 |
| C3-C4 | 1.509 |
| C4-C5 | 1.526 |
| C5-C6 | 1.524 |
| C6-C7 | 1.520 |
| C7-O8 | 1.425 |
| C3-C9 | 1.546 |
| C9-C1 | 1.545 |
| O8-C4 | 1.436 |

| angle | value (degrees) |
| --- | --- |
| C2-C1-C9 | 88.4 |
| C1-C2-C3 | 88.2 |
| C2-C3-C4 | 118.7 |
| C2-C3-C9 | 88.3 |
| C4-C3-C9 | 118.9 |
| C3-C4-C5 | 114.3 |
| C3-C4-O8 | 110.2 |
| C5-C4-O8 | 105.7 |
| C4-C5-C6 | 102.3 |
| C5-C6-C7 | 100.8 |
| C6-C7-O8 | 105.7 |
| C7-O8-C4 | 110.0 |
| C3-C9-C1 | 88.2 |